Enthalpies of isomers (computed, gas phase, 298.15 K)

C8H10N2 (±0.8 kJ/mol):

isomer	ΔH relative to the lowest isomer listed (kJ/mol)
N#C[C@H]1CCC[C@H](C#N)C1	0.0
N#C[C@H]1CCC[C@@H](C#N)C1	2.6

C9H15O2P (±0.9 kJ/mol):

isomer	ΔH relative to the lowest isomer listed (kJ/mol)
CP(C)[C@H](O)/C=C/C(=O)C1CC1	0.0
CP(C)[C@H](O)/C=C\C(=O)C1CC1	3.4

C11H20O (±0.9 kJ/mol):

isomer	ΔH relative to the lowest isomer listed (kJ/mol)
CC[C@H]1CC[C@H](C(C)(C)C)C1=O	0.0
CC[C@H]1CC[C@@H](C(C)(C)C)C1=O	3.8

C15H24N4O2 (±4 kJ/mol):

isomer	ΔH relative to the lowest isomer listed (kJ/mol)
CN(C)[C@]1(C(=O)Nc2ccco2)CCC[C@H]2CNCN[C@H]21	0.0
C[C@]12CCC[C@H]1[C@H](/C=N\O)N[C@H]2CCc1coc(CN)n1	94.3
COc1nnncc1[C@H](O)[C@]12CCCCC[C@@H]1NCCC2	120.7
CCOc1nnncc1[C@H](OC)[C@]12CCC[C@H]1CCCN2	143.7
CN(C)[C@H]1C[C@@H](/C=N/O)CO[C@H](N(C)c2ccccn2)C1	181.3

C10H12N4O3S (±1.2 kJ/mol):

isomer	ΔH relative to the lowest isomer listed (kJ/mol)
C=C(OC=O)[C@]1(Oc2nccnn2)SCN[C@H]1C	0.0
C=C(OC=O)[C@]1(Oc2nccnn2)SCN[C@@H]1C	4.7

C18H30O2 (±4 kJ/mol):

isomer	ΔH relative to the lowest isomer listed (kJ/mol)
CC[C@H]1CC[C@H](OC(=O)[C@@H]2CC[C@H]3CCCC[C@@H]3C2)C1	0.0
CC[C@H]1C[C@]2(C)O[C@@]23[C@H](O)[C@H](/C=C\C(C)(C)C)CC[C@H]13	191.2

C8H13NO6 (±1 kJ/mol):

isomer	ΔH relative to the lowest isomer listed (kJ/mol)
CC[C@H]1[C@H](O[C@@H](CO)[N+](=O)[O-])[C@H]1C(=O)O	0.0
CC[C@H]1[C@@H](O[C@H](CO)[N+](=O)[O-])[C@@H]1C(=O)O	1.1
CC[C@H]1[C@H](O[C@H](CO)[N+](=O)[O-])[C@@H]1C(=O)O	1.4
CC[C@H]1[C@H](O[C@H](CO)[N+](=O)[O-])[C@H]1C(=O)O	2.0

C7H10O2S (±0.8 kJ/mol):

isomer	ΔH relative to the lowest isomer listed (kJ/mol)
CC(=O)[C@H]1C=C([S@](C)=O)C1	0.0
CC(=O)[C@H]1C=C([S@@](C)=O)C1	1.7